**Reaction enthalpies from bond strengths, computed (gas phase, 298.15 K, bond dissociation enthalpies in kJ/mol, from a machine-learned potential, ±2 kJ/mol)**

CN(C)COC(=O)CC=O + Br -> O=CCBr + CN(C)COC=O
Broken: C-C in CN(C)COC(=O)CC=O 345, Br-H in Br 365
Formed: C-Br in O=CCBr 256, C-H in CN(C)COC=O 405
ΔH = 710 - 661 = 49 kJ/mol

c1ccc(-c2ncc[nH]2)cc1 + BrBr -> Br + Brc1c[nH]c(-c2ccccc2)n1
Broken: H-C in c1ccc(-c2ncc[nH]2)cc1 491, Br-Br in BrBr 192
Formed: H-Br in Br 365, C-Br in Brc1c[nH]c(-c2ccccc2)n1 356
ΔH = 683 - 721 = -38 kJ/mol